Computed tautomeric equilibria (gas phase, 298.15 K, from a machine-learned potential, ±0.4 kcal/mol)

tautomer A: tautomer B | ΔH (A to B) (kcal/mol) | ΔG (A to B) (kcal/mol)
COCNC(=O)CCN: COCN=C(O)CCN | 14.4 | 14.5
COCNC(=O)CCN: COCNC(O)=CCN | 21.1 | 21.1